**Geometry (calculated, gas phase, Å, at the energy minimum)**

30
C14H15F
H 3.274 -1.048 1.104
H 1.947 0.878 0.331
H -0.597 -1.841 0.322
C -1.920 0.693 -0.148
C -0.162 -1.633 -0.659
C 0.951 -2.638 -0.935
H 0.146 1.059 1.953
H 2.953 -3.097 -0.095
C 2.183 -2.335 -0.133
C -2.855 1.724 -0.148
C -0.647 0.872 -0.689
C -1.248 3.162 -1.243
C 0.645 -0.777 2.810
H 0.610 -3.651 -0.712
H 0.996 -0.106 -1.584
C 0.399 -0.215 -0.672
H -2.193 -0.258 0.286
C 1.390 -0.049 0.509
C 2.371 -1.188 0.521
H 0.103 -0.577 3.724
C -2.499 2.941 -0.697
H -3.843 1.593 0.268
F -3.397 3.942 -0.702
H -0.958 -1.733 -1.398
H -1.010 4.126 -1.668
H 1.204 -2.632 -2.000
C -0.331 2.118 -1.234
C 0.678 0.122 1.827
H 1.159 -1.725 2.727
H 0.650 2.273 -1.665

Structure: C=C[C@H]1C=CCC[C@H]1c1ccc(F)cc1

30
C14H15F
C -0.070 -3.077 1.276
H 2.688 -0.652 0.597
C 0.754 -2.629 0.326
C -1.351 2.336 -1.825
H -1.917 2.412 -2.742
H -1.970 -1.316 0.107
C 0.727 -1.224 -0.225
H -2.108 -0.324 1.551
H 0.688 2.155 1.447
C -1.124 1.114 -1.205
F -1.051 4.666 -1.835
C -1.451 -1.014 1.021
H 1.511 -3.288 -0.080
H -2.069 -2.849 1.976
H 3.695 0.132 -1.474
H 0.403 -0.116 1.575
H -0.886 -1.942 2.885
C -0.392 1.027 -0.019
C 2.685 -0.254 -1.458
C -0.149 -0.304 0.646
C -0.833 3.479 -1.242
H 2.143 -0.271 -2.395
H -1.528 0.217 -1.657
H 0.045 -4.092 1.636
H 0.304 -1.250 -1.236
C 0.113 2.203 0.531
C 2.124 -0.685 -0.330
H 0.287 4.353 0.351
C -0.102 3.438 -0.072
C -1.167 -2.245 1.871

Structure: C=C[C@H]1C=CCC[C@@H]1c1ccc(F)cc1

34
C15H18O
H -1.679 -2.673 2.900
O 3.567 1.260 -2.614
H 0.090 -2.266 1.233
H 2.953 3.166 -3.156
C 2.447 0.825 -1.975
C -3.095 -1.753 1.664
C -3.430 -0.829 0.530
C -0.996 -0.911 -0.024
H -3.921 -2.224 2.184
C -2.221 -0.011 0.092
C -0.626 -1.451 1.382
C 0.405 1.094 -0.727
C 2.246 -0.556 -1.973
C 1.524 1.654 -1.349
H 1.654 2.725 -1.333
H -2.028 0.770 0.831
H -3.808 -1.417 -0.314
H -4.248 -0.170 0.826
H 2.970 -1.187 -2.469
H 1.069 -0.141 1.895
H 0.983 -2.163 -1.365
C 3.777 2.657 -2.652
H -0.298 1.757 -0.241
H 4.693 2.808 -3.212
C 0.072 -0.412 2.222
H -2.419 0.482 -0.861
C -1.846 -2.018 2.052
H 3.893 3.066 -1.647
C 0.185 -0.277 -0.716
H -1.286 -1.787 -0.615
C -0.444 0.189 3.294
H 0.122 0.932 3.838
C 1.131 -1.090 -1.352
H -1.437 -0.048 3.652

Structure: C=C[C@H]1C=CCC[C@H]1c1ccc(OC)cc1

32
C14H15NO2
H 0.508 0.016 -2.471
H 0.713 1.699 -2.006
N 3.721 -0.118 3.138
C -2.030 -1.867 1.419
H -3.227 -1.304 -1.871
C -1.440 -0.694 -0.720
C 1.573 -0.593 0.133
H -0.109 1.926 1.638
H 1.737 1.637 3.283
H -2.914 -0.074 0.795
C 1.675 1.025 2.398
H 3.371 -1.506 0.905
C 2.603 -0.762 1.045
H -1.528 2.265 -2.743
H -0.821 1.307 -4.020
H -3.051 0.294 -3.649
C 2.635 0.054 2.166
C -0.532 0.551 -0.664
C -2.195 -0.856 0.568
C -2.399 -0.605 -1.881
C -0.013 0.887 -2.064
H 1.540 -1.226 -0.744
O 3.730 0.617 4.114
O 4.551 -0.987 2.913
H -1.319 -2.657 1.217
C 0.652 1.175 1.471
H -0.808 -1.580 -0.849
H -1.152 1.390 -0.329
H -2.597 -1.929 2.336
C -2.294 0.280 -2.874
C -1.165 1.261 -2.985
C 0.584 0.375 0.331

Structure: C=C[C@H]1C=CCC[C@@H]1c1ccc([N+](=O)[O-])cc1